# Conformers, computed (gas phase, atoms numbered as in the SMILES, hydrogens last, machine-learned potential, ±0.1 kcal/mol)

## CO[C@H]1C[C@H]2CCCC[C@H]2CC[C@H]1COc1nccc(C(F)F)n1

conformer	shape	ΔE (kcal/mol)
1	C1-O2-C3-C4 73°; C12-C13-C14-O15 178°; C13-C14-O15-C16 78°; C14-O15-C16-N17 -176°; C19-C20-C21-F22 -16°; C4 on C5 axial; C11 on C10 equatorial	0.00
2	C1-O2-C3-C4 78°; C12-C13-C14-O15 63°; C13-C14-O15-C16 -178°; C14-O15-C16-N17 0°; C19-C20-C21-F22 -31°; C4 on C5 axial; C11 on C10 equatorial	0.22
3	C1-O2-C3-C4 157°; C12-C13-C14-O15 -152°; C13-C14-O15-C16 78°; C14-O15-C16-N17 1°; C19-C20-C21-F22 53°; C4 on C5 axial; C11 on C10 equatorial	2.16
4	C1-O2-C3-C4 70°; C12-C13-C14-O15 -64°; C13-C14-O15-C16 -79°; C14-O15-C16-N17 -2°; C19-C20-C21-F22 83°; C4 on C5 equatorial; C11 on C10 axial	2.42
5	C1-O2-C3-C4 73°; C12-C13-C14-O15 -66°; C13-C14-O15-C16 178°; C14-O15-C16-N17 3°; C19-C20-C21-F22 61°; C4 on C5 equatorial; C11 on C10 axial	2.52

## CO[C@H]1C[C@H]2CCCC[C@@H]2CC[C@H]1COc1nccc(C(F)F)n1

conformer	shape	ΔE (kcal/mol)
1	C1-O2-C3-C4 78°; C12-C13-C14-O15 176°; C13-C14-O15-C16 76°; C14-O15-C16-N17 -176°; C19-C20-C21-F22 104°; C4 on C5 equatorial; C11 on C10 equatorial	0.00
2	C1-O2-C3-C4 78°; C12-C13-C14-O15 -179°; C13-C14-O15-C16 -175°; C14-O15-C16-N17 177°; C19-C20-C21-F22 23°; C4 on C5 equatorial; C11 on C10 equatorial	0.03
3	C1-O2-C3-C4 67°; C12-C13-C14-O15 -70°; C13-C14-O15-C16 -179°; C14-O15-C16-N17 0°; C19-C20-C21-F22 81°; C4 on C5 equatorial; C11 on C10 equatorial	0.09
4	C1-O2-C3-C4 72°; C12-C13-C14-O15 178°; C13-C14-O15-C16 -122°; C14-O15-C16-N17 -23°; C19-C20-C21-F22 94°; C4 on C5 equatorial; C11 on C10 equatorial	0.22
5	C1-O2-C3-C4 -57°; C12-C13-C14-O15 -65°; C13-C14-O15-C16 177°; C14-O15-C16-N17 1°; C19-C20-C21-F22 39°; C4 on C5 equatorial; C11 on C10 equatorial	3.33